# Reaction enthalpies from bond strengths, computed (gas phase, 298.15 K, bond dissociation enthalpies in kcal/mol, from a machine-learned potential, ±0.5 kcal/mol)

CC#CCC(C=O)C(=O)O + chloromethane (CCl) → acetic acid (CC(=O)O) + CC#CCC(Cl)C=O
Broken: C-C in CC#CCC(C=O)C(=O)O 81.0, C-Cl in chloromethane (CCl) 83.6
Formed: C-C in acetic acid (CC(=O)O) 93.8, C-Cl in CC#CCC(Cl)C=O 73.9
ΔH = 164.6 - 167.7 = -3.1 kcal/mol